## Vibrations of CC(C)(C)CC[C@@H](Br)CF, C8H16BrF, calculated (isolated molecules, harmonic)

Harmonic vibrations (cm^-1): 19, 56, 102, 119, 144, 163, 223, 238, 272, 281, 301, 329, 338, 371, 388, 412, 484, 496, 664, 764, 787, 919, 937, 950, 953, 960, 974, 1039, 1046, 1064, 1084, 1126, 1135, 1161, 1232, 1236, 1267, 1293, 1303, 1316, 1356, 1376, 1403, 1404, 1410, 1421, 1431, 1479, 1487, 1492, 1493, 1497, 1515, 1515, 1516, 1525, 3010, 3022, 3024, 3029, 3040, 3060, 3070, 3088, 3098, 3099, 3101, 3104, 3105, 3108, 3109, 3138
Zero-point energy: 143.6 kcal/mol
Entropy at 298.15 K (vibrations below 60 cm^-1 counted as 60): 468.3 J/(mol K)
Rotational constants (GHz): 1.163, 0.468, 0.365